Reaction enthalpies from bond strengths (computed, gas phase, 298.15 K, bond dissociation enthalpies in kJ/mol, ±2 kJ/mol)

CC(C)(C)c1cnc(CO)cn1 + hydrogen peroxide, OO → OCc1cnc(O)cn1 + tert-butanol, CC(C)(C)O
Broken: C-C in CC(C)(C)c1cnc(CO)cn1 409, O-O in hydrogen peroxide, OO 210
Formed: C-O in OCc1cnc(O)cn1 479, C-O in tert-butanol, CC(C)(C)O 402
ΔH = 619 - 881 = -262 kJ/mol